Computed conformers of C#C[C@H](C=C)S/C=C\N (isolated molecules, atoms numbered as in the SMILES, hydrogens last, ±0.004 eV)

conformer: shape | ΔE (eV)
1: C2-C3-C4-C5 0°; C2-C3-S6-C7 -168°; C3-S6-C7-C8 -99°; C7-C8-N9-H17 -15° | 0.000
2: C2-C3-C4-C5 120°; C2-C3-S6-C7 57°; C3-S6-C7-C8 99°; C7-C8-N9-H17 15° | 0.005
3: C2-C3-C4-C5 -6°; C2-C3-S6-C7 -68°; C3-S6-C7-C8 -89°; C7-C8-N9-H17 -18° | 0.005
4: C2-C3-C4-C5 0°; C2-C3-S6-C7 -166°; C3-S6-C7-C8 77°; C7-C8-N9-H17 21° | 0.012
5: C2-C3-C4-C5 130°; C2-C3-S6-C7 -60°; C3-S6-C7-C8 -84°; C7-C8-N9-H17 -19° | 0.028